Calculated vibrations (gas phase, harmonic)

O=C(/C=C\[C@@H](O)C1CC1)CCO, C9H14O3:

Harmonic vibrations (cm^-1): 29, 45, 68, 76, 134, 158, 178, 228, 254, 273, 291, 300, 395, 416, 435, 488, 529, 551, 623, 704, 760, 789, 835, 843, 886, 899, 946, 957, 974, 1016, 1051, 1054, 1067, 1077, 1089, 1096, 1109, 1139, 1173, 1206, 1213, 1222, 1241, 1256, 1288, 1320, 1366, 1391, 1401, 1431, 1433, 1447, 1465, 1476, 1511, 1518, 1677, 1733, 3028, 3030, 3067, 3075, 3109, 3140, 3152, 3155, 3161, 3176, 3231, 3252, 3802, 3829
Zero-point energy: 138.3 kcal/mol
Entropy at 298.15 K (vibrations below 60 cm^-1 counted as 60): 474.5 J/(mol K)
Rotational constants (GHz): 1.651, 0.455, 0.413

O=C(/C=C\[C@@H](O)C1CC1)c1ccc(F)cc1, C13H13FO2:

Harmonic vibrations (cm^-1): 21, 44, 62, 79, 112, 127, 142, 202, 266, 268, 280, 331, 386, 404, 423, 430, 469, 496, 531, 588, 609, 636, 641, 698, 743, 774, 801, 812, 831, 834, 842, 861, 886, 936, 972, 994, 1006, 1012, 1028, 1035, 1037, 1055, 1065, 1087, 1116, 1138, 1175, 1178, 1208, 1227, 1233, 1269, 1274, 1287, 1321, 1332, 1339, 1395, 1428, 1446, 1464, 1469, 1519, 1550, 1635, 1651, 1660, 1703, 3009, 3150, 3152, 3153, 3160, 3185, 3202, 3208, 3221, 3222, 3241, 3254, 3735
Zero-point energy: 145.5 kcal/mol
Entropy at 298.15 K (vibrations below 60 cm^-1 counted as 60): 503.4 J/(mol K)
Rotational constants (GHz): 2.056, 0.185, 0.176